Computed conformers (isolated molecules, atoms numbered as in the SMILES, hydrogens last, from a machine-learned potential, ±0.1 kcal/mol)

CP(C)[C@@H]1C=C[C@@H](CC(=O)O)C=C1

conformer	shape	ΔE (kcal/mol)
1	C1-P2-C4-C5 174°; C6-C7-C8-C9 -170°; C7-C8-C9-O10 15°; C8-C9-O11-H26 -178°	0.00
2	C1-P2-C4-C5 53°; C6-C7-C8-C9 -169°; C7-C8-C9-O10 14°; C8-C9-O11-H26 -178°	0.04
3	C1-P2-C4-C5 173°; C6-C7-C8-C9 -174°; C7-C8-C9-O10 -114°; C8-C9-O11-H26 -179°	0.87
4	C1-P2-C4-C5 -48°; C6-C7-C8-C9 -175°; C7-C8-C9-O10 -118°; C8-C9-O11-H26 -179°	0.91
5	C1-P2-C4-C5 -68°; C6-C7-C8-C9 -170°; C7-C8-C9-O10 13°; C8-C9-O11-H26 -178°	1.23

O/N=C/c1ncccc1C#Cc1cc2nnoc2cn1

conformer	shape	ΔE (kcal/mol)
1	H21-O1-N2-C3 178°; N2-C3-C4-N5 176°	0.00
2	H21-O1-N2-C3 -180°; N2-C3-C4-N5 1°	1.15
3	H21-O1-N2-C3 0°; N2-C3-C4-N5 179°	3.08

O/N=C\c1ncccc1C#Cc1cc2nnoc2cn1

conformer	shape	ΔE (kcal/mol)
1	H21-O1-N2-C3 0°; N2-C3-C4-N5 0°; hydrogen bond O1-H···N5 1.74 Å	0.00
2	H21-O1-N2-C3 -177°; N2-C3-C4-N5 123°	3.53
3	H21-O1-N2-C3 -179°; N2-C3-C4-N5 -124°	4.52
4	H21-O1-N2-C3 -177°; N2-C3-C4-N5 -45°	5.54